Bonds broken and formed (computed, isolated molecules, 298.15 K, bond dissociation enthalpies in kJ/mol, from a machine-learned potential, ±2 kJ/mol)

FC(Cl)Oc1ccccc1 + hydrogen peroxide (OO) → water (O) + Oc1cccc(OC(F)Cl)c1: ΔH -281 kJ/mol
  broken: H-C in FC(Cl)Oc1ccccc1 471, O-O in hydrogen peroxide (OO) 210
  formed: H-O in water (O) 496, C-O in Oc1cccc(OC(F)Cl)c1 466

FC(Cl)c1ccc(C(F)(F)F)cc1 + methane (C) → Cc1ccc(C(F)Cl)cc1 + fluoroform (FC(F)F): ΔH 18 kJ/mol
  broken: C-C in FC(Cl)c1ccc(C(F)(F)F)cc1 460, C-H in methane (C) 438
  formed: C-C in Cc1ccc(C(F)Cl)cc1 434, C-H in fluoroform (FC(F)F) 446

NC(F)Cl + hydrogen chloride (Cl) → FC(Cl)Cl + ammonia (N): ΔH 40 kJ/mol
  broken: C-N in NC(F)Cl 395, Cl-H in hydrogen chloride (Cl) 431
  formed: C-Cl in FC(Cl)Cl 337, N-H in ammonia (N) 449

O=CC(F)Cl + chlorine (ClCl) → O=C(Cl)C(F)Cl + hydrogen chloride (Cl): ΔH -150 kJ/mol
  broken: C-H in O=CC(F)Cl 384, Cl-Cl in chlorine (ClCl) 242
  formed: C-Cl in O=C(Cl)C(F)Cl 345, H-Cl in hydrogen chloride (Cl) 431